## Calculated conformers (gas phase, atoms numbered as in the SMILES, hydrogens last, from a machine-learned potential, ±0.4 kJ/mol)

### C=C[C@H](OC/C=C\[S@@](C)=O)c1cccs1

conformer,shape,relative energy (kJ/mol)
1,C1-C2-C3-O4 0°; C2-C3-O4-C5 171°; C3-O4-C5-C6 -74°; O4-C5-C6-C7 122°; C6-C7-S8-C9 132°,0.0
2,C1-C2-C3-O4 2°; C2-C3-O4-C5 175°; C3-O4-C5-C6 93°; O4-C5-C6-C7 -138°; C6-C7-S8-C9 -119°,3.1
3,C1-C2-C3-O4 -118°; C2-C3-O4-C5 70°; C3-O4-C5-C6 157°; O4-C5-C6-C7 -49°; C6-C7-S8-C9 105°,6.8
4,C1-C2-C3-O4 -121°; C2-C3-O4-C5 174°; C3-O4-C5-C6 170°; O4-C5-C6-C7 -20°; C6-C7-S8-C9 93°,8.9
5,C1-C2-C3-O4 -125°; C2-C3-O4-C5 170°; C3-O4-C5-C6 179°; O4-C5-C6-C7 -175°; C6-C7-S8-C9 -118°,11.8

### C[S@](=O)[C@@H]1C=C[C@H](c2ccc([N+](=O)[O-])cc2)C=C1

conformer,shape,relative energy (kJ/mol)
1,C1-S2-C4-C5 -176°; C6-C7-C8-C9 -67°; C10-C11-N12-O13 -1°,0.0
2,C1-S2-C4-C5 60°; C6-C7-C8-C9 -53°; C10-C11-N12-O13 -1°,3.5
3,C1-S2-C4-C5 -63°; C6-C7-C8-C9 114°; C10-C11-N12-O13 180°,4.5
4,C1-S2-C4-C5 -62°; C6-C7-C8-C9 -76°; C10-C11-N12-O13 -3°,4.9

### C[S@](=O)[C@@H]1C=C[C@@H](c2ccc([N+](=O)[O-])cc2)C=C1

conformer,shape,relative energy (kJ/mol)
1,C1-S2-C4-C5 58°; C6-C7-C8-C9 62°; C10-C11-N12-O13 1°,0.0
2,C1-S2-C4-C5 -64°; C6-C7-C8-C9 -118°; C10-C11-N12-O13 179°,4.7
3,C1-S2-C4-C5 179°; C6-C7-C8-C9 -119°; C10-C11-N12-O13 -1°,5.0